**Bond strengths, calculated (gas phase, 298.15 K, machine-learned potential, ±2 kJ/mol)**

**NCc1ccnc(Cc2ccccc2)n1**

bond: radicals formed, bond dissociation enthalpy (kJ/mol)
C-H: NCc1[c]cnc(Cc2ccccc2)n1 + [H] (hydrogen atom), 478
C-H: NCc1ccnc(Cc2[c]cccc2)n1 + [H] (hydrogen atom), 473
C-H: NCc1ccnc(Cc2cc[c]cc2)n1 + [H] (hydrogen atom), 472
C-H: NCc1ccnc(Cc2c[c]ccc2)n1 + [H] (hydrogen atom), 471
C-H: NCc1c[c]nc(Cc2ccccc2)n1 + [H] (hydrogen atom), 445
N-H: [NH]Cc1ccnc(Cc2ccccc2)n1 + [H] (hydrogen atom), 420
C-C: [CH2]c1nccc(CN)n1 + [c]1ccccc1 (phenyl radical), 391
C-C: [CH2]N + [c]1ccnc(Cc2ccccc2)n1, 386
C-C: NCc1ccn[c]n1 + [CH2]c1ccccc1 (benzyl radical), 375
C-H: NCc1ccnc([CH]c2ccccc2)n1 + [H] (hydrogen atom), 346
C-N: [NH2] (amino radical) + [CH2]c1ccnc(Cc2ccccc2)n1, 318
C-H: N[CH]c1ccnc(Cc2ccccc2)n1 + [H] (hydrogen atom), 316

**NCc1nccc(Br)n1**

C-H: NCc1nc[c]c(Br)n1 + [H] (hydrogen atom), 485
C-H: NCc1n[c]cc(Br)n1 + [H] (hydrogen atom), 447
N-H: [NH]Cc1nccc(Br)n1 + [H] (hydrogen atom), 420
C-C: [CH2]N + Brc1ccn[c]n1, 401
C-Br: NCc1n[c]ccn1 + [Br] (bromine atom), 320
C-N: [NH2] (amino radical) + [CH2]c1nccc(Br)n1, 318
C-H: N[CH]c1nccc(Br)n1 + [H] (hydrogen atom), 314

**NCc1nccc(C=O)n1**

C-H: NCc1nc[c]c(C=O)n1 + [H] (hydrogen atom), 488
C-H: NCc1n[c]cc(C=O)n1 + [H] (hydrogen atom), 447
N-H: [NH]Cc1nccc(C=O)n1 + [H] (hydrogen atom), 419
C-C: [CH2]N + O=Cc1ccn[c]n1, 399
C-H: NCc1nccc([C]=O)n1 + [H] (hydrogen atom), 392
C-C: NCc1n[c]ccn1 + [CH]=O (formyl radical), 382
C-N: [NH2] (amino radical) + [CH2]c1nccc(C=O)n1, 318
C-H: N[CH]c1nccc(C=O)n1 + [H] (hydrogen atom), 313

**NCc1nccc(S)n1**

C-H: NCc1nc[c]c(S)n1 + [H] (hydrogen atom), 482
C-H: NCc1n[c]cc(S)n1 + [H] (hydrogen atom), 448
N-H: [NH]Cc1nccc(S)n1 + [H] (hydrogen atom), 419
C-C: [CH2]N + Sc1ccn[c]n1, 398
S-H: NCc1nccc([S])n1 + [H] (hydrogen atom), 373
C-S: NCc1n[c]ccn1 + [SH] (sulfanyl radical), 356
C-N: [NH2] (amino radical) + [CH2]c1nccc(S)n1, 320
C-H: N[CH]c1nccc(S)n1 + [H] (hydrogen atom), 318

**NCc1ncccn1**

C-H: NCc1nc[c]cn1 + [H] (hydrogen atom), 480
C-H: NCc1n[c]ccn1 + [H] (hydrogen atom), 444
N-H: [NH]Cc1ncccn1 + [H] (hydrogen atom), 418
C-C: [CH2]N + [c]1ncccn1, 396
C-N: [NH2] (amino radical) + [CH2]c1ncccn1, 319
C-H: N[CH]c1ncccn1 + [H] (hydrogen atom), 318

**Nc1ccc(-c2ccncn2)cc1**

C-C: Nc1cc[c]cc1 + [c]1ccncn1, 487
C-H: Nc1[c]cc(-c2ccncn2)cc1 + [H] (hydrogen atom), 475
C-H: Nc1ccc(-c2[c]cncn2)cc1 + [H] (hydrogen atom), 470
C-H: Nc1c[c]c(-c2ccncn2)cc1 + [H] (hydrogen atom), 466
C-H: Nc1ccc(-c2ccn[c]n2)cc1 + [H] (hydrogen atom), 452
C-H: Nc1ccc(-c2c[c]ncn2)cc1 + [H] (hydrogen atom), 447
C-N: [NH2] (amino radical) + [c]1ccc(-c2ccncn2)cc1, 441
N-H: [NH]c1ccc(-c2ccncn2)cc1 + [H] (hydrogen atom), 381

**Nc1ccnc(N)n1**

C-H: Nc1[c]cnc(N)n1 + [H] (hydrogen atom), 484
C-N: Nc1ccn[c]n1 + [NH2] (amino radical), 463
C-H: Nc1c[c]nc(N)n1 + [H] (hydrogen atom), 448
C-N: [NH2] (amino radical) + Nc1n[c]ccn1, 448
N-H: [NH]c1nccc(N)n1 + [H] (hydrogen atom), 434
N-H: [NH]c1ccnc(N)n1 + [H] (hydrogen atom), 418

**Nc1ccnc(O)n1**

C-O: Nc1ccn[c]n1 + [OH] (hydroxyl radical), 495
C-H: Nc1[c]cnc(O)n1 + [H] (hydrogen atom), 485
C-N: [NH2] (amino radical) + Oc1n[c]ccn1, 454
C-H: Nc1c[c]nc(O)n1 + [H] (hydrogen atom), 452
O-H: Nc1ccnc([O])n1 + [H] (hydrogen atom), 432
N-H: [NH]c1ccnc(O)n1 + [H] (hydrogen atom), 423